# Computed bonds broken and formed (isolated molecules, 298.15 K, bond dissociation enthalpies in kJ/mol, ±2 kJ/mol)

C#CC1CC(C(F)(F)F)CO1 + OO (hydrogen peroxide) → C#CC1CC(O)CO1 + OC(F)(F)F; broken C-C in C#CC1CC(C(F)(F)F)CO1 413.1, O-O in OO (hydrogen peroxide) 209.5; formed C-O in C#CC1CC(O)CO1 395.2, C-O in OC(F)(F)F 479.6; ΔH 622.6 - 874.8 = -252.2 kJ/mol

Nc1ccc(C2COC2=O)cc1 + ClCl (chlorine) → O=C1OCC1Cl + Nc1ccc(Cl)cc1; broken C-C in Nc1ccc(C2COC2=O)cc1 433.9, Cl-Cl in ClCl (chlorine) 242.0; formed C-Cl in O=C1OCC1Cl 333.2, C-Cl in Nc1ccc(Cl)cc1 408.5; ΔH 675.9 - 741.7 = -65.8 kJ/mol

O=C(O)Cc1ncccc1Cc1ccccc1 + CCl (chloromethane) → Cc1cccnc1CC(=O)O + ClCc1ccccc1 (chloromethylbenzene); broken C-C in O=C(O)Cc1ncccc1Cc1ccccc1 386.0, C-Cl in CCl (chloromethane) 349.7; formed C-C in Cc1cccnc1CC(=O)O 437.1, C-Cl in ClCc1ccccc1 (chloromethylbenzene) 299.6; ΔH 735.7 - 736.7 = -1.0 kJ/mol